# Electron affinities of radicals (calculated, isolated molecules, 298.15 K, machine-learned potential, ±0.6 kcal/mol)

radical: anion | electron affinity (kcal/mol)
[CH2]C(=O)NC1CC(c2ccccc2)C(=O)O1: [CH2-]C(=O)NC1CC(c2ccccc2)C(=O)O1 | 49.8
CC(=O)[N]C1CC(c2ccccc2)C(=O)O1: CC(=O)[N-]C1CC(c2ccccc2)C(=O)O1 | 80.3
CC(=O)NC1C[C](c2ccccc2)C(=O)O1: CC(=O)NC1C[C-](c2ccccc2)C(=O)O1 | 53.6
[CH2]C(=O)NC1CC(c2ccccc2)OC1=O: [CH2-]C(=O)NC1CC(c2ccccc2)OC1=O | 44.0
CC(=O)[N]C1CC(c2ccccc2)OC1=O: CC(=O)[N-]C1CC(c2ccccc2)OC1=O | 74.4
CC(=O)N[C]1CC(c2ccccc2)OC1=O: CC(=O)N[C-]1CC(c2ccccc2)OC1=O | 44.8
[CH2]C(=O)OC1CC(C#N)OC1=O: [CH2-]C(=O)OC1CC(C#N)OC1=O | 59.7
CC(=O)O[C]1CC(C#N)OC1=O: CC(=O)O[C-]1CC(C#N)OC1=O | 58.3
CC(=O)OC1C[C](C#N)OC1=O: CC(=O)OC1C[C-](C#N)OC1=O | 46.5
[CH2]C(=O)OC1CC(C(=O)O)C(=O)O1: [CH2-]C(=O)OC1CC(C(=O)O)C(=O)O1 | 61.9
CC(=O)OC1C[C](C(=O)O)C(=O)O1: CC(=O)OC1C[C-](C(=O)O)C(=O)O1 | 76.6
CC(=O)OC1CC(C([O])=O)C(=O)O1: CC(=O)OC1CC(C(=O)[O-])C(=O)O1 | 96.5
[CH2]C(=O)OC1CC(C(C)(C)C)C(=O)O1: [CH2-]C(=O)OC1CC(C(C)(C)C)C(=O)O1 | 52.8
CC(=O)OC1C[C](C(C)(C)C)C(=O)O1: CC(=O)OC1C[C-](C(C)(C)C)C(=O)O1 | 45.9
[CH2]C(=O)OC1CC(C(C)C)OC1=O: [CH2-]C(=O)OC1CC(C(C)C)OC1=O | 50.6
CC(=O)O[C]1CC(C(C)C)OC1=O: CC(=O)O[C-]1CC(C(C)C)OC1=O | 45.7
[CH2]C(=O)OC1CC(C(F)(F)F)C(=O)O1: [CH2-]C(=O)OC1CC(C(F)(F)F)C(=O)O1 | 59.4
CC(=O)OC1C[C](C(F)(F)F)C(=O)O1: CC(=O)OC1C[C-](C(F)(F)F)C(=O)O1 | 68.9
[CH2]C(=O)OC1CC(C(N)=O)C(=O)O1: [CH2-]C(=O)OC1CC(C(N)=O)C(=O)O1 | 56.8
CC(=O)OC1C[C](C(N)=O)C(=O)O1: CC(=O)OC1C[C-](C(N)=O)C(=O)O1 | 67.8
CC(=O)OC1CC(C([NH])=O)C(=O)O1: CC(=O)OC1CC(C([NH-])=O)C(=O)O1 | 80.0